Conformers (calculated, gas phase, atoms numbered as in the SMILES, hydrogens last, from a machine-learned potential, ±0.004 eV):

C[Si](C)(c1ncncn1)[C@H](CN)OCC1(NN)CSC1:

| conformer | shape | relative energy (eV) |
| --- | --- | --- |
| 1 | C1-Si2-C4-N5 166°; C1-Si2-C10-C11 49°; Si2-C10-C11-N12 56°; C10-C11-N12-H32 -173°; Si2-C10-O13-C14 -127° | 0.000 |
| 2 | C1-Si2-C4-N5 -12°; C1-Si2-C10-C11 -148°; Si2-C10-C11-N12 178°; C10-C11-N12-H32 54°; Si2-C10-O13-C14 -67° | 0.057 |
| 3 | C1-Si2-C4-N5 -18°; C1-Si2-C10-C11 -173°; Si2-C10-C11-N12 -174°; C10-C11-N12-H32 -169°; Si2-C10-O13-C14 -114° | 0.061 |
| 4 | C1-Si2-C4-N5 -48°; C1-Si2-C10-C11 76°; Si2-C10-C11-N12 -54°; C10-C11-N12-H32 -47°; Si2-C10-O13-C14 -147° | 0.063 |
| 5 | C1-Si2-C4-N5 -7°; C1-Si2-C10-C11 -165°; Si2-C10-C11-N12 76°; C10-C11-N12-H32 -166°; Si2-C10-O13-C14 -144° | 0.122 |

C[Si](C)(c1ncsc1S(C)(=O)=O)[C@H](O)C(F)(F)F:

| conformer | shape | relative energy (eV) |
| --- | --- | --- |
| 1 | C1-Si2-C4-N5 -137°; S7-C8-S9-C10 94°; C1-Si2-C13-O14 171°; Si2-C13-O14-H30 -50°; Si2-C13-C15-F16 176°; hydrogen bond O14-H···N5 1.91 Å | 0.000 |
| 2 | C1-Si2-C4-N5 3°; S7-C8-S9-C10 -69°; C1-Si2-C13-O14 -150°; Si2-C13-O14-H30 -44°; Si2-C13-C15-F16 -48°; hydrogen bond O14-H···O11 1.86 Å | 0.043 |
| 3 | C1-Si2-C4-N5 -111°; S7-C8-S9-C10 -86°; C1-Si2-C13-O14 158°; Si2-C13-O14-H30 -55°; Si2-C13-C15-F16 57°; hydrogen bond O14-H···N5 1.92 Å | 0.060 |
| 4 | C1-Si2-C4-N5 -102°; S7-C8-S9-C10 -91°; C1-Si2-C13-O14 56°; Si2-C13-O14-H30 63°; Si2-C13-C15-F16 180°; hydrogen bond O14-H···N5 1.96 Å | 0.063 |

C[Si](C)(c1nn[nH]c1CC(=O)c1nnco1)[C@H](/C=N/C1CC1)NN:

| conformer | shape | relative energy (eV) |
| --- | --- | --- |
| 1 | C1-Si2-C4-N5 18°; N7-C8-C9-C10 -80°; C8-C9-C10-O11 -108°; C9-C10-C12-N13 1°; C1-Si2-C17-C18 -42°; hydrogen bond N7-H···N13 2.28 Å | 0.000 |
| 2 | C1-Si2-C4-N5 14°; N7-C8-C9-C10 -81°; C8-C9-C10-O11 -107°; C9-C10-C12-N13 1°; C1-Si2-C17-C18 -38°; hydrogen bond N7-H···N13 2.30 Å | 0.006 |
| 3 | C1-Si2-C4-N5 117°; N7-C8-C9-C10 -81°; C8-C9-C10-O11 -108°; C9-C10-C12-N13 2°; C1-Si2-C17-C18 158° | 0.039 |
| 4 | C1-Si2-C4-N5 28°; N7-C8-C9-C10 117°; C8-C9-C10-O11 -15°; C9-C10-C12-N13 5°; C1-Si2-C17-C18 -44° | 0.084 |
| 5 | C1-Si2-C4-N5 -138°; N7-C8-C9-C10 -82°; C8-C9-C10-O11 -105°; C9-C10-C12-N13 1°; C1-Si2-C17-C18 70° | 0.158 |